Geometry, calculated (gas phase, Å, at the energy minimum)

38
C13H19N3OS2
H 2.9116 1.4267 2.3957
C 0.0621 -1.4131 -0.8840
H -2.4347 -0.8368 0.0240
C -2.5380 1.1581 -0.7464
H 2.1969 2.9552 1.9473
H -1.8577 -0.0979 -2.3540
H 0.8611 0.4067 2.8509
C -0.1674 0.9609 -1.5370
S -0.2388 -5.8906 -2.0444
S -0.0817 -2.6756 0.4272
N -0.8871 -4.7437 -1.1103
H -0.3976 2.4042 0.9544
H 0.0522 1.9853 -1.2347
C 2.0817 1.8742 1.8451
H 0.4783 0.7288 -2.3840
H 1.9340 -0.5816 0.7708
N 1.3918 -4.4472 -1.0087
H 2.2421 -0.2059 -0.9091
C -0.4703 1.5385 1.6168
H 1.7117 2.2791 -0.2402
H -2.3926 2.1844 -0.3979
H 3.2642 1.5820 0.0884
H 0.6261 2.0410 3.4042
C -0.7555 0.2526 0.8279
C 1.6988 0.1321 -0.0234
C -2.2188 0.1772 0.3748
C 2.2101 1.5215 0.3631
C 0.7722 1.4398 2.5056
C 0.1298 -4.0525 -0.6350
C 0.1882 0.0243 -0.3717
N 1.3470 -5.4643 -1.8014
C -1.6357 0.8893 -1.9433
H -1.3425 1.7174 2.2493
H -0.5948 -0.5603 1.5452
O 0.1285 -1.7423 -2.0339
H -2.8636 0.3522 1.2380
H -1.8246 1.6123 -2.7377
H -3.5868 1.0679 -1.0315

Structure: O=C(Sc1nnsn1)[C@]12CCCCC[C@H]1CCCC2

40
C15H18BNO5
C -1.7748 1.2647 -1.0089
O -0.5229 0.4694 -3.8863
O -2.0871 3.7334 -0.7739
H 2.3753 -2.0923 3.2205
H 0.1455 2.0260 0.6879
H -0.1409 -3.8554 3.0843
H -3.6140 0.1012 -1.2831
H 4.5643 -1.5770 2.2507
C 1.3140 -0.5005 0.4400
C 2.6000 -0.1793 -0.1082
C -1.8472 0.1975 -3.4099
C -0.1187 -1.3962 2.3452
O 0.3673 -3.3646 3.7329
H -1.8828 -0.7635 -2.8914
H -0.2627 -0.2278 -4.4910
C -2.2188 1.3087 -2.4856
O -1.7559 -0.9596 -0.1393
C 3.7920 -0.5665 0.5492
C 3.6776 -1.2537 1.7238
H -1.7715 4.5326 -0.3470
C -3.2254 1.1002 -1.4191
C 2.3842 0.5224 -1.2942
C 0.3543 0.0360 -0.4447
H 0.6067 0.9584 -2.3144
H 4.7581 -0.3236 0.1288
H -1.1067 -1.9700 4.1490
O -0.3615 2.8253 0.5157
H -3.8959 1.9140 -1.1932
H -2.1764 2.2933 -2.9320
C -0.1000 -2.0225 3.7259
H 0.5649 -1.4761 4.3939
N 1.0534 0.6621 -1.4535
B -1.3644 2.6423 -0.3863
H 3.0795 0.9011 -2.0225
H -0.6330 -0.4322 2.4230
C 1.2223 -1.1709 1.6984
H -0.7515 -1.9899 1.6812
C 2.4045 -1.5455 2.2896
C -1.1088 0.0112 -0.5044
H -2.5430 0.1672 -4.2512

Structure: O=C(c1[nH]cc2cccc(CCO)c12)[C@]1(B(O)O)C[C@@H]1CO